## Calculated tautomeric equilibria (isolated molecules, 298.15 K, ±1.7 kJ/mol)

{"tautomer_a": "CC(O)=CC(N)CC#N", "tautomer_b": "CC(=O)CC(N)CC#N", "delta_h_a_to_b_kj_per_mol": -30, "delta_g_a_to_b_kj_per_mol": -34}
{"tautomer_a": "C=C(O)CC(N)CC#N", "tautomer_b": "CC(=O)CC(N)CC#N", "delta_h_a_to_b_kj_per_mol": -53, "delta_g_a_to_b_kj_per_mol": -57}
{"tautomer_a": "C=C(O)CC(N)CCl", "tautomer_b": "CC(=O)CC(N)CCl", "delta_h_a_to_b_kj_per_mol": -40, "delta_g_a_to_b_kj_per_mol": -46}
{"tautomer_a": "CC(O)=CC(N)CCl", "tautomer_b": "CC(=O)CC(N)CCl", "delta_h_a_to_b_kj_per_mol": -28, "delta_g_a_to_b_kj_per_mol": -32}
{"tautomer_a": "CC(O)=NCC(N)CS", "tautomer_b": "CC(=O)NCC(N)CS", "delta_h_a_to_b_kj_per_mol": -52, "delta_g_a_to_b_kj_per_mol": -54}
{"tautomer_a": "C=C(O)NCC(N)CS", "tautomer_b": "CC(=O)NCC(N)CS", "delta_h_a_to_b_kj_per_mol": -108, "delta_g_a_to_b_kj_per_mol": -109}
{"tautomer_a": "C=C(O)OCC(N)CN", "tautomer_b": "CC(=O)OCC(N)CN", "delta_h_a_to_b_kj_per_mol": -105, "delta_g_a_to_b_kj_per_mol": -109}